Computed positions (Å) and forces (kcal/mol/Å, ±0.2), one bond to hydrogen stretched or pressed. Atoms in the order of the SMILES, hydrogens last

molecule                       bond     relaxed length (Å)  length (Å)  force on H, away from its neighbour (kcal/mol/Å)  energy above the relaxed shape (kcal/mol)
OB(O)c1cc([SiH3])on1           Si7–H14  1.473               1.914       -75.5                                             22.9
C=CO[C@H](/C=C\C=O)[S@@](C)=O  C7–H18   1.099               1.012       80.8                                              3.2
FC(F)(F)CSSCc1ccccc1           C11–H20  1.080               1.298       -96.6                                             12.8
ClC[C@H]1C[C@@H]1c1ccco1       C9–H19   1.074               0.946       160.1                                             9.1
O=C(/C=C\c1ccco1)CCCO          C12–H24  1.092               1.420       -97.5                                             21.9
CC#C/C=C\[C@H]1C[C@@H]1C(C)=O  C6–H17   1.082               1.191       -62.5                                             3.8

**OB(O)c1cc([SiH3])on1**

atom  x (Å)   y (Å)   z (Å)   Fx (kcal/mol/Å)  Fy (kcal/mol/Å)  Fz (kcal/mol/Å)
O1    0.710   3.327   0.189   0.0              -0.8             -0.2
B2    0.109   2.229   0.711   0.0              0.8              0.6
O3    -0.635  2.201   1.855   0.0              0.3              -0.1
C4    0.253   0.859   -0.029  -0.3             -0.5             -0.2
C5    -0.328  -0.396  0.320   -0.5             -0.2             0.7
C6    0.103   -1.260  -0.637  -1.9             0.3              3.2
Si7   -0.185  -3.075  -0.935  -39.0            -20.8            49.4
O8    0.893   -0.582  -1.509  0.1              -1.6             -1.2
N9    0.978   0.746   -1.118  0.2              0.1              0.0
H10   0.592   4.136   0.686   0.0              0.3              0.2
H11   -0.725  3.041   2.306   0.0              -0.4             -0.2
H12   -0.967  -0.607  1.159   0.3              -0.2             -0.5
H13   -0.843  -3.272  -2.237  -1.7             -0.9             2.2
H14   -1.316  -3.691  0.481   44.6             24.5             -55.8
H15   1.097   -3.798  -0.916  -2.0             -0.7             2.1

**C=CO[C@H](/C=C\C=O)[S@@](C)=O**

atom  x (Å)   y (Å)   z (Å)   Fx (kcal/mol/Å)  Fy (kcal/mol/Å)  Fz (kcal/mol/Å)
C1    1.644   -2.427  -0.299  0.5              -0.3             1.0
C2    0.995   -1.992  -1.376  -0.1             -0.6             -1.0
O3    0.323   -0.812  -1.518  0.1              0.3              0.1
C4    0.387   0.077   -0.429  -0.8             0.3              -0.1
C5    -0.541  -0.292  0.670   -0.8             -0.9             -0.3
C6    -0.535  0.210   1.913   -0.7             -0.2             1.4
C7    0.477   1.138   2.451   -58.1            -22.8            42.1
O8    0.425   1.543   3.592   -0.9             1.1              5.1
S9    -0.033  1.733   -1.164  0.0              0.3              0.2
C10   -1.747  1.382   -1.559  0.5              0.1              -0.4
O11   -0.038  2.681   -0.027  0.2              -0.5             0.1
H12   2.133   -3.386  -0.354  -0.2             0.5              -0.1
H13   1.698   -1.881  0.630   0.0              -0.2             -0.5
H14   0.933   -2.561  -2.292  0.0              0.2              0.5
H15   1.419   0.216   -0.099  0.7              0.2              0.1
H16   -1.323  -0.983  0.378   0.3              0.2              0.1
H17   -1.299  -0.088  2.619   -0.5             -0.3             0.1
H18   1.231   1.416   1.836   60.3             22.7             -48.8
H19   -1.793  0.505   -2.201  0.0              -0.1             -0.1
H20   -2.121  2.257   -2.084  0.0              0.1              0.0
H21   -2.296  1.238   -0.633  -0.3             -0.1             0.5

**FC(F)(F)CSSCc1ccccc1**

atom  x (Å)   y (Å)   z (Å)   Fx (kcal/mol/Å)  Fy (kcal/mol/Å)  Fz (kcal/mol/Å)
F1    2.623   1.452   1.879   -0.1             0.1              0.0
C2    2.430   0.153   2.106   0.3              -0.1             -0.6
F3    3.387   -0.515  1.445   -0.1             0.0              -0.1
F4    2.628   -0.062  3.409   0.0              0.0              0.7
C5    1.071   -0.319  1.656   0.0              0.3              -0.4
S6    -0.298  0.513   2.501   -0.2             0.0              0.2
S7    -0.591  2.199   1.410   0.1              0.0              0.1
C8    -1.797  1.644   0.152   -0.1             0.7              -0.2
C9    -1.263  0.543   -0.707  0.0              -1.8             -0.4
C10   -0.290  0.803   -1.676  3.8              3.0              -3.2
C11   0.267   -0.234  -2.411  59.9             17.0             -59.7
C12   -0.142  -1.547  -2.188  3.9              -0.6             -4.3
C13   -1.116  -1.814  -1.234  0.2              1.9              0.2
C14   -1.673  -0.772  -0.497  -0.2             -0.1             0.4
H15   0.984   -0.193  0.580   0.1              0.0              0.1
H16   0.992   -1.379  1.896   -0.1             -0.2             0.2
H17   -2.712  1.347   0.660   0.2              -0.1             -0.2
H18   -1.996  2.549   -0.425  0.1              -0.1             -0.1
H19   0.044   1.820   -1.835  -0.5             -0.4             0.2
H20   1.170   0.022   -3.307  -67.2            -19.0            66.8
H21   0.295   -2.355  -2.758  -0.2             0.0              0.2
H22   -1.441  -2.829  -1.060  0.1              -0.4             -0.2
H23   -2.424  -0.980  0.253   -0.1             0.0              0.1

**ClC[C@H]1C[C@@H]1c1ccco1**

atom  x (Å)   y (Å)   z (Å)   Fx (kcal/mol/Å)  Fy (kcal/mol/Å)  Fz (kcal/mol/Å)
Cl1   2.783   1.537   2.792   0.1              -0.1             0.1
C2    1.579   1.801   1.490   0.0              0.5              -0.3
C3    1.025   0.509   0.993   -0.7             0.4              0.4
C4    -0.077  -0.156  1.757   0.0              -0.3             -0.3
C5    -0.389  0.511   0.448   0.5              0.0              0.2
C6    -0.706  -0.311  -0.722  -0.3             0.0              -0.8
C7    -1.110  -1.597  -0.885  0.3              0.1              0.0
C8    -1.220  -1.812  -2.298  0.6              2.0              1.4
C9    -0.880  -0.639  -2.881  -9.5             -49.5            148.7
O10   -0.560  0.290   -1.940  -0.1             -0.5             2.6
H11   2.092   2.352   0.707   -0.1             -0.2             0.2
H12   0.797   2.425   1.915   0.1              0.0              0.0
H13   1.726   -0.140  0.488   0.3              -0.3             -0.3
H14   -0.422  0.330   2.657   0.0              0.0              0.1
H15   -0.086  -1.235  1.784   0.0              0.1              0.1
H16   -0.908  1.460   0.499   0.0              -0.1             0.0
H17   -1.313  -2.301  -0.099  -0.1             -0.2             0.4
H18   -1.515  -2.713  -2.804  -0.2             -0.5             -0.1
H19   -0.825  -0.351  -3.780  9.1              48.5             -152.3

**O=C(/C=C\c1ccco1)CCCO**

atom  x (Å)   y (Å)   z (Å)   Fx (kcal/mol/Å)  Fy (kcal/mol/Å)  Fz (kcal/mol/Å)
O1    2.720   -0.191  -0.100  -0.1             -0.1             0.2
C2    1.705   -0.279  -0.758  0.0              0.1              0.1
C3    1.432   0.722   -1.836  0.4              -0.1             -0.6
C4    0.405   1.583   -1.904  -0.3             0.6              -0.5
C5    -0.648  1.765   -0.937  0.0              -0.4             0.5
C6    -1.796  2.501   -0.973  -0.2             0.3              -0.3
C7    -2.454  2.284   0.275   0.6              -0.5             0.6
C8    -1.658  1.439   0.978   -0.9             0.4              -0.5
O9    -0.553  1.119   0.259   0.2              0.0              -0.3
C10   0.761   -1.455  -0.627  -0.9             2.5              1.0
C11   1.028   -2.291  0.614   2.1              -7.4             6.0
C12   0.594   -1.605  1.896   14.1             -41.2            61.3
O13   -0.819  -1.418  1.966   12.7             -2.8             3.0
H14   2.196   0.767   -2.601  -0.1             0.0              0.1
H15   0.355   2.258   -2.749  0.1              -0.2             0.2
H16   -2.127  3.112   -1.796  0.1              -0.1             0.3
H17   -3.391  2.697   0.604   0.0              0.1              0.0
H18   -1.731  0.969   1.941   -0.1             0.2              0.0
H19   -0.268  -1.098  -0.655  -0.1             0.1              -0.4
H20   0.904   -2.050  -1.535  0.1              -0.6             0.5
H21   0.507   -3.249  0.528   0.5              0.8              -0.1
H22   2.095   -2.509  0.682   -0.8             0.3              0.1
H23   1.027   -0.609  1.954   1.8              -2.8             6.6
H24   1.047   -2.346  3.020   -29.4            51.5             -77.4
H25   -1.227  -2.284  2.016   0.0              -0.6             -0.6

**CC#C/C=C\[C@H]1C[C@@H]1C(C)=O**

atom  x (Å)   y (Å)   z (Å)   Fx (kcal/mol/Å)  Fy (kcal/mol/Å)  Fz (kcal/mol/Å)
C1    1.457   -1.239  -2.678  -0.9             0.1              0.1
C2    0.285   -1.431  -1.831  1.9              0.3              -1.3
C3    -0.692  -1.577  -1.133  -2.3             -0.2             1.4
C4    -1.841  -1.718  -0.302  1.0              -0.3             -0.5
C5    -2.255  -0.744  0.525   0.1              2.1              -1.1
C6    -1.567  0.565   0.626   -3.8             33.4             -45.9
C7    -1.418  1.258   1.931   -0.4             1.4              -1.4
C8    -0.205  0.612   1.302   -0.3             0.7              -1.5
C9    0.809   1.489   0.666   0.6              -0.7             0.6
C10   2.211   0.944   0.603   -0.1             -0.3             0.2
O11   0.515   2.574   0.208   -0.2             0.9              -0.5
H12   2.287   -1.854  -2.336  0.4              -0.4             0.2
H13   1.235   -1.514  -3.707  0.1              0.1              -0.2
H14   1.774   -0.197  -2.664  0.0              0.2              -0.1
H15   -2.385  -2.651  -0.352  0.1              0.0              0.0
H16   -3.133  -0.913  1.135   -0.1             0.2              0.0
H17   -1.633  1.275   -0.328  3.8              -37.1            50.2
H18   -1.818  0.773   2.810   -0.3             0.0              0.0
H19   -1.428  2.338   1.926   0.2              -0.5             0.1
H20   0.148   -0.318  1.724   -0.1             0.0              -0.3
H21   2.861   1.641   0.083   0.1              0.1              -0.1
H22   2.582   0.771   1.614   0.1              0.1              -0.1
H23   2.202   -0.021  0.094   -0.1             0.2              0.0